# Calculated bond lengths and angles (isolated molecules, atoms numbered as in the SMILES, hydrogens last)

## CC(C)(C)[C@H](COC(N)=O)c1c(C(F)(F)F)csc1Cl

bond: length (Å)
C1-C2: 1.527
C2-C3: 1.530
C2-C4: 1.532
C2-C5: 1.565
C5-C6: 1.525
C6-O7: 1.434
O7-C8: 1.351
C8-N9: 1.360
C8=O10: 1.207
C5-C11: 1.514
C11:C12: 1.439
C12-C13: 1.495
C13-F14: 1.342
C13-F15: 1.340
C13-F16: 1.337
C12:C17: 1.364
C17:S18: 1.701
S18:C19: 1.718
C19-Cl20: 1.715
C19:C11: 1.371

angle: value (degrees)
C1-C2-C3: 108.4
C1-C2-C4: 108.5
C1-C2-C5: 110.8
C3-C2-C4: 108.5
C3-C2-C5: 113.6
C4-C2-C5: 106.9
C2-C5-C6: 112.7
C2-C5-C11: 116.5
C6-C5-C11: 111.1
C5-C6-O7: 110.2
C6-O7-C8: 114.5
O7-C8-N9: 110.1
O7-C8-O10: 124.6
N9-C8-O10: 125.2

## C=C/C=C/C(=O)OCc1ccc(C#N)cc1

bond: length (Å)
C1=C2: 1.339
C2-C3: 1.449
C3=C4: 1.341
C4-C5: 1.472
C5=O6: 1.207
C5-O7: 1.350
O7-C8: 1.439
C8-C9: 1.502
C9:C10: 1.393
C10:C11: 1.388
C11:C12: 1.395
C12-C13: 1.435
C13#N14: 1.158
C12:C15: 1.397
C15:C16: 1.386
C16:C9: 1.395

angle: value (degrees)
C1-C2-C3: 122.7
C2-C3-C4: 123.7
C3-C4-C5: 120.3
C4-C5-O6: 125.9
C4-C5-O7: 110.6
O6-C5-O7: 123.4
C5-O7-C8: 115.0
O7-C8-C9: 111.3
C8-C9-C10: 120.8
C8-C9-C16: 119.8
C10-C9-C16: 119.5
C9-C10-C11: 120.4
C10-C11-C12: 119.6
C11-C12-C13: 119.9

## C=C/C=C\C(=O)OCc1ccc(C#N)cc1

bond: length (Å)
C1=C2: 1.340
C2-C3: 1.451
C3=C4: 1.346
C4-C5: 1.473
C5=O6: 1.208
C5-O7: 1.352
O7-C8: 1.439
C8-C9: 1.502
C9:C10: 1.395
C10:C11: 1.386
C11:C12: 1.397
C12-C13: 1.435
C13#N14: 1.158
C12:C15: 1.395
C15:C16: 1.388
C16:C9: 1.394

angle: value (degrees)
C1-C2-C3: 120.9
C2-C3-C4: 127.8
C3-C4-C5: 125.0
C4-C5-O6: 127.4
C4-C5-O7: 109.6
O6-C5-O7: 122.9
C5-O7-C8: 115.2
O7-C8-C9: 111.1
C8-C9-C10: 119.7
C8-C9-C16: 120.8
C10-C9-C16: 119.5
C9-C10-C11: 120.7
C10-C11-C12: 119.4
C11-C12-C13: 119.8

## N#CN1CCO[C@H](C(F)(F)F)C1

bond: length (Å)
N1#C2: 1.162
C2-N3: 1.342
N3-C4: 1.468
C4-C5: 1.512
C5-O6: 1.420
O6-C7: 1.405
C7-C8: 1.517
C8-F9: 1.339
C8-F10: 1.329
C8-F11: 1.332
C7-C12: 1.520
C12-N3: 1.466

angle: value (degrees)
N1-C2-N3: 177.9
C2-N3-C4: 115.4
C2-N3-C12: 115.2
C4-N3-C12: 112.9
N3-C4-C5: 107.9
C4-C5-O6: 110.7
C5-O6-C7: 111.0
O6-C7-C8: 106.8
O6-C7-C12: 111.3
C8-C7-C12: 111.4
C7-C8-F9: 109.6
C7-C8-F10: 111.4
C7-C8-F11: 112.1
F9-C8-F10: 107.9